Conformers of CCO[C@@H]1CC[C@]2(B(O)O)CSCN[C@@]2(C#N)C1 (computed, isolated molecules, atoms numbered as in the SMILES, hydrogens last, ±0.1 kcal/mol)

conformer: shape | energy above the lowest (kcal/mol)
1: C1-C2-O3-C4 -168°; C2-O3-C4-C5 -68°; C6-C7-B8-O9 -58°; C7-B8-O9-H29 -2°; C7-B8-O10-H30 179°; O3 on C4 axial; B8 on C7 axial; C11 on C7 equatorial; N14 on C15 equatorial; C16 on C15 axial; C6 on C7 equatorial; B8 on C7 axial; C16 on C15 axial; C18 on C15 equatorial; hydrogen bond N14-H···O10 2.20 Å | 0.00
2: C1-C2-O3-C4 85°; C2-O3-C4-C5 -163°; C6-C7-B8-O9 -133°; C7-B8-O9-H29 -17°; C7-B8-O10-H30 -179°; O3 on C4 axial; B8 on C7 axial; C11 on C7 equatorial; N14 on C15 equatorial; C16 on C15 axial; C6 on C7 equatorial; B8 on C7 axial; C16 on C15 axial; C18 on C15 equatorial | 1.69
3: C1-C2-O3-C4 -168°; C2-O3-C4-C5 -64°; C6-C7-B8-O9 119°; C7-B8-O9-H29 179°; C7-B8-O10-H30 -177°; O3 on C4 axial; B8 on C7 axial; C11 on C7 equatorial; N14 on C15 equatorial; C16 on C15 axial; C6 on C7 equatorial; B8 on C7 axial; C16 on C15 axial; C18 on C15 equatorial; hydrogen bond N14-H···O9 2.22 Å | 1.73
4: C1-C2-O3-C4 69°; C2-O3-C4-C5 -108°; C6-C7-B8-O9 -36°; C7-B8-O9-H29 -175°; C7-B8-O10-H30 8°; hydrogen bond O10-H···N14 1.95 Å | 2.19
5: C1-C2-O3-C4 88°; C2-O3-C4-C5 -162°; C6-C7-B8-O9 103°; C7-B8-O9-H29 -179°; C7-B8-O10-H30 179°; O3 on C4 axial; B8 on C7 axial; C11 on C7 equatorial; N14 on C15 equatorial; C16 on C15 axial; C6 on C7 equatorial; B8 on C7 axial; C16 on C15 axial; C18 on C15 equatorial | 5.41